Geometry (calculated, isolated molecules, Å, at the energy minimum):

31
C13H16O2
H -4.5724 -2.8290 3.9809
H -0.3990 0.7325 0.3948
C -5.0278 -2.1235 3.2857
C 4.6263 2.6326 -2.9587
H 1.2811 2.4697 0.2863
C 3.0700 0.6781 -2.6048
C -2.9140 -2.0293 1.8365
C 0.0256 -1.2599 -0.1279
H -3.4121 -2.6130 1.0592
H 0.6711 -1.9636 -0.6336
H 3.1507 3.5682 -0.8684
H 1.6818 -0.9148 -2.3025
H -5.5539 -2.7094 2.5318
C -1.8939 -1.1014 1.2242
O -0.9680 -1.9137 0.5189
H 5.1652 3.3122 -2.3009
C 0.2397 0.0619 -0.1637
H 4.2459 3.2170 -3.7977
H -2.3691 -0.3942 0.5415
C 3.5045 1.9496 -2.2289
C 1.7785 1.9607 -0.5294
O -3.9341 -0.0786 2.7413
H 3.5633 0.1697 -3.4237
C 2.0088 0.0579 -1.9606
H 5.3350 1.9080 -3.3559
H -2.4230 -2.7541 2.4901
H -5.7279 -1.4845 3.8141
C -3.9597 -1.2856 2.6340
C 2.8373 2.5803 -1.1814
C 1.3487 0.6830 -0.8973
H -1.3787 -0.5267 1.9963

Structure: CC(=O)CCO/C=C/c1ccc(C)cc1

30
C11H18O
O 0.9716 2.6588 1.9256
H 1.9277 -2.0452 -2.0283
H -1.8969 -2.3260 -3.2368
C 0.8024 -2.1115 -0.2103
H -1.9467 3.5431 1.7788
C -0.1954 2.3431 2.0054
H 2.4961 -0.0201 -0.8946
C 0.2984 0.1670 0.7622
H 0.4349 -3.1334 -0.3195
H -1.1600 -1.2798 0.1477
H -0.4301 0.8019 -1.1548
C -0.0454 -1.5957 -2.5646
H 1.2551 0.1745 1.2939
H -0.2921 -1.7294 1.6068
H 0.8748 1.8045 -0.5186
H 1.6982 0.4098 -2.3980
C -1.1631 -2.3111 -2.4439
C -0.6948 0.9791 1.5759
H -0.7574 4.1844 2.9372
H -1.6339 1.1055 1.0273
H 0.1000 -1.0267 -3.4789
C 1.5356 -0.0397 -1.4162
H -1.7956 2.7967 3.3592
H -0.9629 0.4471 2.4962
H -1.3783 -2.9025 -1.5648
C 1.0902 -1.4984 -1.5813
C -1.2335 3.2842 2.5623
C -0.1732 -1.2782 0.6185
H 1.7489 -2.1787 0.3329
C 0.5255 0.7768 -0.6192

Structure: C=C[C@@H]1CC[C@H](CC(C)=O)CC1

30
C11H18O
H -1.7885 -0.7507 -1.1105
C -0.2388 0.6894 -0.7286
H -1.1264 0.2650 1.1661
H 1.7707 -0.5576 0.7105
H 0.7543 0.9379 -1.1216
H -1.4620 -3.2794 -1.5520
C 0.7491 -0.7637 1.0496
H -0.8201 -0.3663 -2.5234
C 0.1791 -3.7087 -2.7740
H 0.6592 1.4549 2.5293
C 0.0739 4.1940 1.9013
H 0.7407 4.0865 2.7566
H 1.1784 -3.4450 -3.0959
H -0.8886 1.5433 -0.9230
H 1.1018 -1.5889 -1.5765
H -0.7110 4.9112 2.1198
H -0.7674 -2.2545 0.7320
C 0.2214 -2.0022 0.3346
H 1.3676 2.0096 1.0346
C -0.5288 2.8652 1.5221
C 0.4228 1.6871 1.4843
H 0.8051 -0.9478 2.1252
C -0.4590 -2.9881 -1.8529
O -1.7090 2.7493 1.2753
C 0.0994 -1.7772 -1.1750
H 0.8685 -2.8595 0.5267
H -0.2771 -4.5758 -3.2293
C -0.7676 -0.5453 -1.4484
C -0.1225 0.4584 0.7760
H 0.6752 4.5589 1.0672

Structure: C=C[C@@H]1CC[C@@H](CC(C)=O)CC1

39
C10H15N5O8S
H 0.4736 4.3767 -0.2058
C -0.3075 1.8960 -0.4541
O -2.1250 -1.1851 -0.1775
O 0.7169 2.3684 0.2598
O 1.9443 -0.7001 -0.1607
H 2.2494 -2.8754 -0.9362
S -1.4941 -0.1042 -2.4866
H 2.0354 3.8658 0.5032
O -0.8203 2.4725 -1.3788
O 3.2113 0.8063 0.8403
H 2.0347 -4.5699 -1.1370
C -0.4185 0.2206 1.3172
C -2.2490 -2.1991 -1.1758
C -1.9273 0.0852 -0.6802
C 1.2470 1.4056 2.8093
H 1.6533 3.4988 -1.2049
O 2.2852 2.0632 2.8416
H 0.6436 -1.4591 -1.4630
O -0.2178 -4.4032 -2.1675
C -1.2599 -1.8759 -2.2777
C 1.0385 0.2650 1.8067
N 0.1080 -2.1674 -1.9403
N -0.7399 0.6673 0.0214
H 1.1097 -0.6552 2.3949
C 1.2516 3.6196 -0.2035
C 2.1055 0.1088 0.7230
H -1.5361 -2.3892 -3.1966
N 1.7956 -3.6361 -1.4121
H -2.0169 -3.1427 -0.6912
H -3.2662 -2.2190 -1.5719
H -3.8862 0.4628 -0.7970
O -1.2525 -0.2143 2.0709
N 0.2463 1.6014 3.6711
H -0.5825 1.0315 3.6378
C 0.5058 -3.4734 -1.8451
H 0.3533 2.3153 4.3689
H 3.1004 1.4189 1.6149
H -2.9471 1.8042 -0.8952
N -3.0622 0.9154 -0.4228

Structure: COC(=O)N(C(=O)[C@H](C(N)=O)C(=O)O)[C@]1(N)OC[C@H](NC(N)=O)S1

39
C10H15N5O8S
C -0.0435 -0.8145 -2.7503
C 2.6919 3.3903 1.1259
H -0.4547 -1.7998 -2.9521
C -0.7412 -2.6444 0.5337
N 1.6196 0.1317 0.1969
N -4.0066 -0.2426 -0.2803
H 0.5554 -0.4661 -3.5892
S -0.2157 1.4615 -1.4144
O 2.1065 1.0788 2.2158
H 3.5778 3.1701 1.7132
O 1.9089 -1.7586 1.4645
O -3.2999 1.5529 -1.5082
H 0.6866 -0.0085 3.0830
C -3.1838 0.3857 -1.1754
H -2.0512 -1.3310 -1.2930
C -0.3521 -1.2296 0.9518
H 1.8669 3.6420 1.7851
H -1.4921 0.7222 -3.2915
H 3.1454 0.2512 -1.8214
O -2.1600 -1.2798 2.4895
C 1.1403 -1.0239 0.8981
H 2.8812 4.1920 0.4226
H -4.5943 0.3827 0.2406
H 0.7299 -3.2635 1.5432
H 2.4397 1.7365 -2.0078
O 2.3434 2.2556 0.3135
C -0.9969 -0.9662 2.3347
C 1.2220 0.3265 -1.2189
O -1.6527 -2.8585 -0.2227
N 2.2917 0.7410 -2.0600
C -1.1277 0.1991 -2.4121
N -0.2344 -0.3792 3.2719
H -3.6525 -1.0363 0.2300
O -0.0351 -3.6323 1.0696
O 0.7892 -0.9502 -1.5962
H -0.8479 -0.5349 0.2800
C 2.0436 1.1597 1.0081
N -2.2077 -0.4218 -1.7129
H -0.6901 -0.1382 4.1345

Structure: COC(=O)N(C(=O)[C@H](C(N)=O)C(=O)O)[C@@]1(N)OC[C@@H](NC(N)=O)S1